Computed electron affinities of radicals (isolated molecules, 298.15 K, ±1.9 kJ/mol)

{"radical": "[O]Nc1nccs1", "anion": "[O-]Nc1nccs1", "electron_affinity_kj_per_mol": 148}
{"radical": "O[N]c1nccs1", "anion": "O[N-]c1nccs1", "electron_affinity_kj_per_mol": 188}
{"radical": "[S]c1nc(C2CC2)co1", "anion": "[S-]c1nc(C2CC2)co1", "electron_affinity_kj_per_mol": 245}
{"radical": "[C]#CCC=CCOC", "anion": "[C-]#CCC=CCOC", "electron_affinity_kj_per_mol": 292}